Electron affinities of radicals (calculated, gas phase, 298.15 K, ±0.5 kcal/mol)

| radical | anion | electron affinity (kcal/mol) |
| --- | --- | --- |
| CC(C)(C)c1nc(C([NH])=O)co1 | CC(C)(C)c1nc(C([NH-])=O)co1 | 68.5 |
| CC(C[S])N[N+](=O)[O-] | CC(C[S-])N[N+](=O)[O-] | 65.6 |
| [NH]Cc1cscc1[N+](=O)[O-] | [NH-]Cc1cscc1[N+](=O)[O-] | 31.3 |